Conformers of C[C@@H]1C[C@@](Br)(Oc2cccc3c2CC[C@@H](C(N)=O)C3)N1, computed (isolated molecules, atoms numbered as in the SMILES, hydrogens last, ±0.004 eV):

conformer,shape,relative energy (eV)
1,C3-C4-O6-C7 -59°; C4-O6-C7-C8 -1°; C14-C15-C16-N17 -107°; C15-C16-N17-H35 177°,0.000
2,C3-C4-O6-C7 146°; C4-O6-C7-C8 82°; C14-C15-C16-N17 -111°; C15-C16-N17-H35 -5°,0.019
3,C3-C4-O6-C7 153°; C4-O6-C7-C8 17°; C14-C15-C16-N17 -115°; C15-C16-N17-H35 180°,0.031
4,C3-C4-O6-C7 -58°; C4-O6-C7-C8 -2°; C14-C15-C16-N17 17°; C15-C16-N17-H35 -8°,0.037
5,C3-C4-O6-C7 156°; C4-O6-C7-C8 12°; C14-C15-C16-N17 16°; C15-C16-N17-H35 -178°,0.086